## Reaction enthalpies from bond strengths (calculated, gas phase, 298.15 K, bond dissociation enthalpies in kcal/mol, ±0.5 kcal/mol)

NC(=S)NC=O + chlorine (ClCl) → hydrogen chloride (Cl) + O=CNC(=S)NCl; broken H-N in NC(=S)NC=O 98.9, Cl-Cl in chlorine (ClCl) 57.8; formed H-Cl in hydrogen chloride (Cl) 103.0, N-Cl in O=CNC(=S)NCl 48.9; ΔH 156.7 - 151.9 = 4.8 kcal/mol